Enthalpies of homolysis (computed, isolated molecules, 298.15 K, from a machine-learned potential, ±2 kJ/mol)

CNc1cccc(OCC(F)(F)F)c1

bond: radicals formed; enthalpy of homolysis (kJ/mol)
C-O: CNc1cccc([O])c1 + [CH2]C(F)(F)F; 270.3
C-N: methyl radical ([CH3]) + [NH]c1cccc(OCC(F)(F)F)c1; 303.3
N-H: C[N]c1cccc(OCC(F)(F)F)c1 + hydrogen atom ([H]); 372.2
C-H: [CH2]Nc1cccc(OCC(F)(F)F)c1 + hydrogen atom ([H]); 383.9
C-C: [CH2]Oc1cccc(NC)c1 + F[C](F)F; 398.3
C-H: CNc1cccc(O[CH]C(F)(F)F)c1 + hydrogen atom ([H]); 405.8
C-N: C[NH] + FC(F)(F)COc1c[c]ccc1; 424.4
C-O: CNc1c[c]ccc1 + [O]CC(F)(F)F; 427.8
C-H: CNc1c[c]cc(OCC(F)(F)F)c1 + hydrogen atom ([H]); 470.8
C-H: CNc1[c]c(OCC(F)(F)F)ccc1 + hydrogen atom ([H]); 474.2
C-H: CNc1cc[c]c(OCC(F)(F)F)c1 + hydrogen atom ([H]); 476.1
C-H: CNc1[c]ccc(OCC(F)(F)F)c1 + hydrogen atom ([H]); 477.7
C-F: CNc1cccc(OC[C](F)F)c1 + fluorine atom ([F]); 532.8

CC(=O)NCS(N)(=O)=O

C-S: [CH2]NC(C)=O + N[S](=O)=O; 287.5
N-S: CC(=O)NC[S](=O)=O + amino radical ([NH2]); 324.3
C-C: methyl radical ([CH3]) + NS(=O)(=O)CN[C]=O; 378.4
C-H: CC(=O)N[CH]S(N)(=O)=O + hydrogen atom ([H]); 393.0
C-N: acetyl radical (C[C]=O) + [NH]CS(N)(=O)=O; 410.4
C-N: CC([NH])=O + [CH2]S(N)(=O)=O; 411.4
C-H: [CH2]C(=O)NCS(N)(=O)=O + hydrogen atom ([H]); 412.6
N-H: CC(=O)NCS([NH])(=O)=O + hydrogen atom ([H]); 447.7
N-H: CC(=O)[N]CS(N)(=O)=O + hydrogen atom ([H]); 461.8

COC(=O)c1cccc(C(=O)NCC(C)=O)c1

C-C: [CH2]NC(=O)c1cccc(C(=O)OC)c1 + acetyl radical (C[C]=O); 326.5
C-H: COC(=O)c1cccc(C(=O)N[CH]C(C)=O)c1 + hydrogen atom ([H]); 340.6
C-C: COC(=O)c1cccc(C(=O)NC[C]=O)c1 + methyl radical ([CH3]); 364.9
C-O: methyl radical ([CH3]) + CC(=O)CNC(=O)c1cccc(C([O])=O)c1; 368.3
C-N: COC(=O)c1cccc(C([NH])=O)c1 + [CH2]C(C)=O; 380.1
C-H: [CH2]C(=O)CNC(=O)c1cccc(C(=O)OC)c1 + hydrogen atom ([H]); 402.9
C-N: COC(=O)c1cccc([C]=O)c1 + CC(=O)C[NH]; 410.5
C-H: [CH2]OC(=O)c1cccc(C(=O)NCC(C)=O)c1 + hydrogen atom ([H]); 415.4
C-O: methoxy radical (C[O]) + CC(=O)CNC(=O)c1cccc([C]=O)c1; 422.3
C-C: COC(=O)c1c[c]ccc1 + CC(=O)CN[C]=O; 428.0
C-C: CO[C]=O + CC(=O)CNC(=O)c1c[c]ccc1; 451.2
N-H: COC(=O)c1cccc(C(=O)[N]CC(C)=O)c1 + hydrogen atom ([H]); 454.3
C-H: COC(=O)c1cc[c]c(C(=O)NCC(C)=O)c1 + hydrogen atom ([H]); 467.2
C-H: COC(=O)c1[c]c(C(=O)NCC(C)=O)ccc1 + hydrogen atom ([H]); 468.9
C-H: COC(=O)c1c[c]cc(C(=O)NCC(C)=O)c1 + hydrogen atom ([H]); 473.3
C-H: COC(=O)c1[c]ccc(C(=O)NCC(C)=O)c1 + hydrogen atom ([H]); 476.8

C=CCC(=O)C=CC

C-C: allyl radical ([CH2]C=C) + CC=C[C]=O; 283.5
C-H: C=C[CH]C(=O)C=CC + hydrogen atom ([H]); 335.1
C-H: [CH2]C=CC(=O)CC=C + hydrogen atom ([H]); 354.3
C-C: vinyl radical ([CH]=C) + [CH2]C(=O)C=CC; 392.8
C-C: C=CC[C]=O + [CH]=CC; 404.2
C-C: [CH]=CC(=O)CC=C + methyl radical ([CH3]); 426.6
C-H: C=CCC(=O)C=[C]C + hydrogen atom ([H]); 448.7
C-H: C=[C]CC(=O)C=CC + hydrogen atom ([H]); 451.1
C-H: C=CCC(=O)[C]=CC + hydrogen atom ([H]); 460.7
C-H: [CH]=CCC(=O)C=CC + hydrogen atom ([H]); 464.4